**Conformers, computed (gas phase, atoms numbered as in the SMILES, hydrogens last, machine-learned potential, ±0.4 kJ/mol)**

**CS/C=C(\c1ccc(C#N)cc1)C1CC1**

conformer: shape | energy above the lowest (kJ/mol)
- 1: C1-S2-C3-C4 166°; C3-C4-C5-C6 -149°; C3-C4-C13-C14 -44° | 0.0
- 2: C1-S2-C3-C4 -162°; C3-C4-C5-C6 -40°; C3-C4-C13-C14 39° | 0.3
- 3: C1-S2-C3-C4 -36°; C3-C4-C5-C6 136°; C3-C4-C13-C14 -17° | 5.2
- 4: C1-S2-C3-C4 38°; C3-C4-C5-C6 -128°; C3-C4-C13-C14 -103° | 8.0

**C[Si](C)(C)/C(=C/C#N)C1CC1**

- 1: C1-Si2-C5-C6 121°; Si2-C5-C9-C10 -144° | 0.0
- 2: C1-Si2-C5-C6 -5°; Si2-C5-C9-C10 142° | 0.5

**C[Si](C)(C)/C(=C/CCO)C1CC1**

- 1: C1-Si2-C5-C6 115°; C5-C6-C7-C8 117°; C6-C7-C8-O9 -62°; C7-C8-O9-H27 54°; Si2-C5-C10-C11 64° | 0.0
- 2: C1-Si2-C5-C6 -8°; C5-C6-C7-C8 123°; C6-C7-C8-O9 -67°; C7-C8-O9-H27 178°; Si2-C5-C10-C11 61° | 5.0
- 3: C1-Si2-C5-C6 8°; C5-C6-C7-C8 120°; C6-C7-C8-O9 175°; C7-C8-O9-H27 61°; Si2-C5-C10-C11 -132° | 6.6
- 4: C1-Si2-C5-C6 126°; C5-C6-C7-C8 121°; C6-C7-C8-O9 175°; C7-C8-O9-H27 177°; Si2-C5-C10-C11 -133° | 6.9

**C[Si](C)(C)/C(=C/CF)C1CC1**

- 1: C1-Si2-C5-C6 6°; C5-C6-C7-F8 -109°; Si2-C5-C9-C10 -138° | 0.0
- 2: C1-Si2-C5-C6 -131°; C5-C6-C7-F8 -70°; Si2-C5-C9-C10 119° | 6.5
- 3: C1-Si2-C5-C6 125°; C5-C6-C7-F8 153°; Si2-C5-C9-C10 131° | 8.6
- 4: C1-Si2-C5-C6 -1°; C5-C6-C7-F8 102°; Si2-C5-C9-C10 148° | 9.8

**C[Si](C)(C)/C(=C\CF)C1CC1**

- 1: C1-Si2-C5-C6 175°; C5-C6-C7-F8 128°; Si2-C5-C9-C10 -81° | 0.0
- 2: C1-Si2-C5-C6 -176°; C5-C6-C7-F8 122°; Si2-C5-C9-C10 86° | 0.6
- 3: C1-Si2-C5-C6 -154°; C5-C6-C7-F8 -48°; Si2-C5-C9-C10 82° | 2.2

**C[Si](C)(C)/C(=C/CN)C1CC1**

- 1: C1-Si2-C5-C6 127°; C5-C6-C7-N8 -123°; C6-C7-N8-H24 -176°; Si2-C5-C9-C10 -134° | 0.0
- 2: C1-Si2-C5-C6 -127°; C5-C6-C7-N8 117°; C6-C7-N8-H24 -55°; Si2-C5-C9-C10 61° | 0.2
- 3: C1-Si2-C5-C6 111°; C5-C6-C7-N8 -68°; C6-C7-N8-H24 -56°; Si2-C5-C9-C10 58° | 4.9